**Bracelet cut from germanium, Ge103H114, heated, 1.5 ps at each temperature, computed**

| temperature (K) | bonds left from before heating | pieces | outcome |
| --- | --- | --- | --- |
| 300 | 100% | 1 | holds its shape |
| 700 | 100% | 1 | holds its shape |
| 1100 | 100% | 1 | holds its shape |
| 1600 | 100% | 1 | holds its shape |
| 2200 | 94% | 5 | breaks up |

Pieces at the end of 2200 K: Ge103H108, 2 H2 (hydrogen) and 2 H


**Ladder cut from copper, Cu30**

Root-mean-square spreads of the atoms along three axes (Å): as cut 3.5 × 3.1 × 0.9, relaxed 2.3 × 2.1 × 1.4

Energy released: 15.3 eV, error not measured

As cut (Å):
Cu -5.38 -1.81 -0.00
Cu -5.43 -1.80 3.59
Cu -5.38 -1.83 7.15
Cu -5.40 -1.83 10.79
Cu -5.39 0.01 1.77
Cu -5.41 -0.01 5.42
Cu -5.35 0.02 8.97
Cu -3.62 -1.81 1.78
Cu -3.60 -1.79 5.41
Cu -3.59 -1.83 8.98
Cu -3.57 -0.04 -0.02
Cu -3.59 -0.02 3.60
Cu -3.58 0.03 7.18
Cu -3.57 -0.03 10.80
Cu -1.78 -1.79 3.55
Cu -1.76 -1.79 7.21
Cu -1.77 0.02 9.00
Cu -0.00 -1.84 1.80
Cu 0.02 -1.81 8.99
Cu -0.02 -0.00 3.60
Cu -0.02 -0.01 7.21
Cu 1.78 -1.81 3.60
Cu 1.82 -1.79 7.18
Cu 1.79 0.01 8.97
Cu 3.58 -1.78 1.79
Cu 3.60 -1.78 5.40
Cu 3.61 -1.79 8.97
Cu 3.57 -0.04 3.59
Cu 3.58 -0.00 7.19
Cu 3.59 0.02 10.78

Relaxed (Å):
Cu -3.16 -1.58 1.72
Cu -5.18 -1.97 4.68
Cu -5.44 -1.72 7.18
Cu -4.96 0.45 8.24
Cu -3.97 -0.06 3.51
Cu -4.24 -0.10 5.91
Cu -2.79 1.25 7.38
Cu -2.88 -2.15 4.03
Cu -3.40 -2.67 6.27
Cu -3.21 -1.17 8.12
Cu -1.62 -0.24 3.04
Cu -2.32 1.41 4.84
Cu -1.86 -0.54 6.02
Cu -2.96 0.67 9.71
Cu -1.38 -3.88 5.21
Cu -1.20 -2.51 7.27
Cu -1.01 -0.22 8.49
Cu -1.10 -2.69 2.48
Cu 0.85 -2.02 8.59
Cu -0.45 -1.82 4.64
Cu -0.42 1.52 6.71
Cu 1.03 -3.37 3.73
Cu 0.97 -3.11 6.25
Cu 0.48 -0.74 6.63
Cu 0.72 -1.04 2.69
Cu 1.98 -1.27 4.77
Cu 2.72 -1.31 7.13
Cu 0.09 0.59 4.53
Cu 2.05 0.92 6.04
Cu 1.41 0.45 8.41


**Octopus cut from calcium oxide, Ca30O30**

Root-mean-square spreads of the atoms along three axes (Å): as cut 4.8 × 4.0 × 2.0, relaxed 3.4 × 3.1 × 1.8

Energy released: 92.9 eV, ±2%

As cut (Å):
O (-9.41, -2.38, -4.68); Ca (-7.01, -2.34, -4.67); O (-7.08, -2.34, -2.35); Ca (-7.04, -2.36, 0.02); O (-7.07, -2.31, 2.36); O (-7.04, 2.36, -2.36); Ca (-7.07, 2.37, -0.00); O (-7.06, 2.33, 2.35); O (-4.72, -7.05, -4.69); Ca (-4.70, -7.04, -2.36); O (-4.70, -2.39, 0.02); Ca (-4.69, -2.33, 2.34); Ca (-4.69, 0.02, 0.01); O (-4.68, 2.31, -0.02); Ca (-4.69, 2.32, 2.35); Ca (-2.37, -7.05, -4.69); O (-2.31, -7.08, -2.35); Ca (-2.32, -7.08, 0.00); O (-2.38, -4.69, -0.02); Ca (-2.33, -2.34, 0.03); Ca (-2.36, 0.02, -2.37); O (-2.34, 0.01, 0.02); Ca (-2.36, 0.01, 2.37); Ca (-2.29, 2.37, 0.01); O (-2.38, 4.70, 0.04); Ca (-2.36, 4.70, 2.34); O (-2.40, 7.07, -2.31); Ca (-2.35, 7.03, 0.01); O (-2.32, 7.02, 2.34); Ca (0.00, -2.35, -2.37); O (-0.01, -2.35, 0.00); O (-0.01, -0.02, -2.34); Ca (0.01, 0.01, 0.01); O (-0.03, -0.01, 2.37); Ca (-0.02, 2.33, -2.29); O (0.00, 2.34, 0.04); Ca (0.01, 2.35, 2.34); O (2.33, -7.03, -2.36); Ca (2.37, -7.06, -0.01); O (2.33, -4.71, 0.02); Ca (2.38, -2.32, 0.00); Ca (2.37, 0.02, -2.36); O (2.35, -0.02, 0.02); Ca (2.33, 2.34, -0.02); O (2.38, 4.66, 0.02); Ca (2.37, 4.70, 2.35); O (2.35, 7.07, -2.36); Ca (2.35, 7.06, -0.03); O (2.37, 7.02, 2.32); O (4.68, -2.36, 0.01); O (4.68, 2.34, 0.02); Ca (7.04, -2.36, -4.65); O (7.06, -2.35, -2.38); Ca (7.07, -2.33, -0.01); O (7.08, 2.34, -2.35); Ca (7.06, 2.34, 0.03); O (7.07, 4.73, -4.69); Ca (7.04, 4.70, -2.35); O (9.40, -2.37, -4.69); Ca (9.41, 4.70, -4.68)

Relaxed (Å):
O (-5.97, -4.02, -1.23); Ca (-5.75, -3.05, -3.11); O (-5.51, -1.12, -2.08); Ca (-6.03, -2.16, -0.10); O (-3.72, -2.51, 0.37); O (-6.06, -0.01, 0.75); Ca (-5.41, 0.94, -1.21); O (-5.18, 2.84, -0.12); O (-3.65, -3.37, -2.99); Ca (-3.79, -4.49, -1.02); O (-1.93, -0.63, 2.34); Ca (-1.84, -2.74, 1.69); Ca (-3.90, -0.31, 1.33); O (-3.98, 1.72, 2.44); Ca (-5.97, 2.02, 1.66); Ca (-1.46, -3.62, -3.27); O (-1.58, -4.71, -1.31); Ca (0.30, -4.75, -0.34); O (0.06, -3.67, 1.50); Ca (-3.26, -1.52, -1.71); Ca (-1.57, 0.98, -2.49); O (-3.10, 0.56, -0.71); Ca (-2.10, 1.33, 3.40); Ca (-2.98, 2.91, 0.41); O (-1.93, 5.00, 0.35); Ca (-2.49, 6.76, 1.39); O (0.83, 5.02, -1.45); Ca (-0.87, 6.35, -1.18); O (-1.49, 7.90, 0.13); Ca (0.18, -0.96, -4.57); O (-1.15, -1.21, -2.61); O (0.16, 1.32, -3.92); Ca (-0.86, 0.56, 0.63); O (-1.03, 2.36, 1.92); Ca (0.60, 3.08, -2.49); O (-0.68, 2.25, -0.94); Ca (0.08, 3.83, 0.65); O (0.24, -3.14, -4.55); Ca (2.28, -3.39, -3.66); O (2.23, -1.05, -3.60); Ca (0.99, -1.35, -1.69); Ca (2.61, 1.13, -3.82); O (1.07, -0.47, 0.32); Ca (2.33, 1.38, 0.25); O (2.34, 3.54, 0.97); Ca (4.52, 3.25, 1.42); O (2.58, 2.26, -1.86); Ca (3.00, 4.38, -1.01); O (5.03, 3.70, -0.57); O (1.82, -3.36, -1.22); O (4.38, 1.16, 1.02); Ca (4.15, -3.09, -1.02); O (3.97, -2.58, 1.16); Ca (1.83, -2.36, 1.28); O (5.01, -0.91, -1.22); Ca (5.16, -0.83, 0.91); O (4.72, 0.99, -3.68); Ca (4.95, 1.61, -1.57); O (4.37, -3.33, -3.19); Ca (4.77, -1.18, -3.40)